## Enthalpies of isomers of C10H19NSi, calculated (isolated molecules, 298.15 K, ±0.01 eV)

| isomer | relative enthalpy (eV) |
| --- | --- |
| C[Si](C)(C)/N=C/C=C/C1CCC1 | 0.000 |
| C[Si](C)(C)/N=C/C=C\C1CCC1 | 0.092 |
| C[Si](C)(C)/N=C\C=C\C1CCC1 | 0.132 |
| C[Si](C)(C)/N=C\C=C/C1CCC1 | 0.232 |